Calculated conformers (gas phase, atoms numbered as in the SMILES, hydrogens last, machine-learned potential, ±0.1 kcal/mol)

**CC#C[C@H](O)/C=C/C=O**

conformer,shape,energy above the lowest (kcal/mol)
1,C3-C4-O5-H14 -53°; C3-C4-C6-C7 -2°; C6-C7-C8-O9 -179°,0.00
2,C3-C4-O5-H14 -43°; C3-C4-C6-C7 127°; C6-C7-C8-O9 179°,0.13
3,C3-C4-O5-H14 177°; C3-C4-C6-C7 -121°; C6-C7-C8-O9 180°,1.44
4,C3-C4-O5-H14 177°; C3-C4-C6-C7 -121°; C6-C7-C8-O9 180°,1.45
5,C3-C4-O5-H14 -57°; C3-C4-C6-C7 -2°; C6-C7-C8-O9 1°,2.11

**CC#C[C@H](O)/C=C\C=O**

conformer,shape,energy above the lowest (kcal/mol)
1,C3-C4-O5-H14 165°; C3-C4-C6-C7 -165°; C6-C7-C8-O9 -17°; hydrogen bond O5-H···O9 2.02 Å,0.00
2,C3-C4-O5-H14 -62°; C3-C4-C6-C7 85°; C6-C7-C8-O9 2°; hydrogen bond O5-H···O9 1.81 Å,0.38
3,C3-C4-O5-H14 42°; C3-C4-C6-C7 -107°; C6-C7-C8-O9 179°,0.79
4,C3-C4-O5-H14 47°; C3-C4-C6-C7 -89°; C6-C7-C8-O9 10°,1.08
5,C3-C4-O5-H14 -49°; C3-C4-C6-C7 156°; C6-C7-C8-O9 -177°,1.84

**CC(=O)C(=O)/C=C/[C@H](C)O**

conformer,shape,energy above the lowest (kcal/mol)
1,C1-C2-C4-O5 5°; C2-C4-C6-C7 -180°; C6-C7-C8-C9 113°; C7-C8-O10-H20 -62°,0.00
2,C1-C2-C4-O5 -1°; C2-C4-C6-C7 -180°; C6-C7-C8-C9 -118°; C7-C8-O10-H20 -58°,0.27
3,C1-C2-C4-O5 -1°; C2-C4-C6-C7 179°; C6-C7-C8-C9 120°; C7-C8-O10-H20 179°,0.53
4,C1-C2-C4-O5 2°; C2-C4-C6-C7 -178°; C6-C7-C8-C9 -2°; C7-C8-O10-H20 63°,1.18
5,C1-C2-C4-O5 2°; C2-C4-C6-C7 178°; C6-C7-C8-C9 -107°; C7-C8-O10-H20 172°,1.44